# Bond lengths and angles, calculated (isolated molecules, atoms numbered as in the SMILES, hydrogens last)

## OB(O)C(O)(O)Cc1cccs1

{"bond": "O1-B2", "length_angstrom": 1.353}
{"bond": "B2-O3", "length_angstrom": 1.361}
{"bond": "B2-C4", "length_angstrom": 1.606}
{"bond": "C4-O5", "length_angstrom": 1.425}
{"bond": "C4-O6", "length_angstrom": 1.409}
{"bond": "C4-C7", "length_angstrom": 1.528}
{"bond": "C7-C8", "length_angstrom": 1.497}
{"bond": "C8:C9", "length_angstrom": 1.372}
{"bond": "C9:C10", "length_angstrom": 1.422}
{"bond": "C10:C11", "length_angstrom": 1.365}
{"bond": "C11:S12", "length_angstrom": 1.712}
{"bond": "S12:C8", "length_angstrom": 1.723}
{"bond": "O1-H13", "length_angstrom": 0.963}
{"bond": "O3-H14", "length_angstrom": 0.959}
{"bond": "O5-H15", "length_angstrom": 0.964}
{"bond": "O6-H16", "length_angstrom": 0.962}
{"bond": "C7-H17", "length_angstrom": 1.090}
{"bond": "C7-H18", "length_angstrom": 1.094}
{"bond": "C9-H19", "length_angstrom": 1.080}
{"bond": "C10-H20", "length_angstrom": 1.079}
{"bond": "C11-H21", "length_angstrom": 1.077}

{"angle": "O1-B2-O3", "value_degrees": 119.8}
{"angle": "O1-B2-C4", "value_degrees": 125.5}
{"angle": "O3-B2-C4", "value_degrees": 114.7}
{"angle": "B2-C4-O5", "value_degrees": 104.6}
{"angle": "B2-C4-O6", "value_degrees": 111.1}
{"angle": "B2-C4-C7", "value_degrees": 116.3}
{"angle": "O5-C4-O6", "value_degrees": 109.9}
{"angle": "O5-C4-C7", "value_degrees": 110.0}
{"angle": "O6-C4-C7", "value_degrees": 104.9}
{"angle": "C4-C7-C8", "value_degrees": 115.1}
{"angle": "C7-C8-C9", "value_degrees": 126.6}
{"angle": "C7-C8-S12", "value_degrees": 123.0}
{"angle": "C9-C8-S12", "value_degrees": 110.4}
{"angle": "C8-C9-C10", "value_degrees": 113.4}

## OB(O)CC(O)(O)Cl

{"bond": "O1-B2", "length_angstrom": 1.359}
{"bond": "B2-O3", "length_angstrom": 1.360}
{"bond": "B2-C4", "length_angstrom": 1.589}
{"bond": "C4-C5", "length_angstrom": 1.508}
{"bond": "C5-O6", "length_angstrom": 1.404}
{"bond": "C5-O7", "length_angstrom": 1.362}
{"bond": "C5-Cl8", "length_angstrom": 1.839}
{"bond": "O1-H9", "length_angstrom": 0.962}
{"bond": "O3-H10", "length_angstrom": 0.960}
{"bond": "C4-H11", "length_angstrom": 1.088}
{"bond": "C4-H12", "length_angstrom": 1.092}
{"bond": "O6-H13", "length_angstrom": 0.961}
{"bond": "O7-H14", "length_angstrom": 0.963}

{"angle": "O1-B2-O3", "value_degrees": 119.2}
{"angle": "O1-B2-C4", "value_degrees": 123.9}
{"angle": "O3-B2-C4", "value_degrees": 116.9}
{"angle": "B2-C4-C5", "value_degrees": 113.5}
{"angle": "C4-C5-O6", "value_degrees": 113.7}
{"angle": "C4-C5-O7", "value_degrees": 109.2}
{"angle": "C4-C5-Cl8", "value_degrees": 109.6}
{"angle": "O6-C5-O7", "value_degrees": 107.8}
{"angle": "O6-C5-Cl8", "value_degrees": 106.4}
{"angle": "O7-C5-Cl8", "value_degrees": 110.1}

## OB(O)CC(O)(O)S

{"bond": "O1-B2", "length_angstrom": 1.359}
{"bond": "B2-O3", "length_angstrom": 1.362}
{"bond": "B2-C4", "length_angstrom": 1.584}
{"bond": "C4-C5", "length_angstrom": 1.514}
{"bond": "C5-O6", "length_angstrom": 1.392}
{"bond": "C5-O7", "length_angstrom": 1.422}
{"bond": "C5-S8", "length_angstrom": 1.834}
{"bond": "O1-H9", "length_angstrom": 0.960}
{"bond": "O3-H10", "length_angstrom": 0.964}
{"bond": "C4-H11", "length_angstrom": 1.088}
{"bond": "C4-H12", "length_angstrom": 1.097}
{"bond": "O6-H13", "length_angstrom": 0.963}
{"bond": "O7-H14", "length_angstrom": 0.964}
{"bond": "S8-H15", "length_angstrom": 1.337}

{"angle": "O1-B2-O3", "value_degrees": 119.0}
{"angle": "O1-B2-C4", "value_degrees": 117.9}
{"angle": "O3-B2-C4", "value_degrees": 123.0}
{"angle": "B2-C4-C5", "value_degrees": 114.8}
{"angle": "C4-C5-O6", "value_degrees": 108.1}
{"angle": "C4-C5-O7", "value_degrees": 111.5}
{"angle": "C4-C5-S8", "value_degrees": 113.0}
{"angle": "O6-C5-O7", "value_degrees": 110.2}
{"angle": "O6-C5-S8", "value_degrees": 107.6}
{"angle": "O7-C5-S8", "value_degrees": 106.3}